Tautomeric equilibria (computed, isolated molecules, 298.15 K, ±2 kJ/mol)

tautomer A: tautomer B; ΔH (A to B) (kJ/mol); ΔG (A to B) (kJ/mol)
CC(=O)C=C(O)CP(=O)(O)O: CC(=O)CC(=O)CP(=O)(O)O; -3; -3
C=C(O)CC(=O)CP(=O)(O)O: CC(=O)CC(=O)CP(=O)(O)O; -54; -56
C=C(O)CC(O)=CP(=O)(O)O: CC(=O)CC(=O)CP(=O)(O)O; -77; -77
CC(=O)CC(O)=CP(=O)(O)O: CC(=O)CC(=O)CP(=O)(O)O; -27; -26
CC(O)=CC(C)C: CC(=O)CC(C)C; -46; -48
C=C(O)CC(C)C: CC(=O)CC(C)C; -48; -51